Conformers, calculated (isolated molecules, atoms numbered as in the SMILES, hydrogens last, ±0.1 kcal/mol):

C#CCc1cc(-c2ccc(N)cc2)[nH]n1

conformer: shape | energy above the lowest (kcal/mol)
1: C2-C3-C4-C5 -28°; C5-C6-C7-C8 150°; C9-C10-N11-H22 157° | 0.00
2: C2-C3-C4-C5 -38°; C5-C6-C7-C8 151°; C9-C10-N11-H22 157° | 0.02
3: C2-C3-C4-C5 -3°; C5-C6-C7-C8 31°; C9-C10-N11-H22 157° | 0.03

C#CCc1cc(-c2ccncc2)[nH]n1

1: C2-C3-C4-C5 14°; C5-C6-C7-C8 21° | 0.00
2: C2-C3-C4-C5 36°; C5-C6-C7-C8 -17° | 0.01

C#CCc1cc(-c2ccncc2)n[nH]1

1: C2-C3-C4-C5 178°; C5-C6-C7-C8 -179° | 0.00
2: C2-C3-C4-C5 173°; C5-C6-C7-C8 169° | 0.05

C#CCc1cc(CC#N)[nH]n1

1: C2-C3-C4-C5 -24°; C5-C6-C7-C8 178° | 0.00
2: C2-C3-C4-C5 -7°; C5-C6-C7-C8 -179° | 0.02

18
C#CCc1cc(CC#N)[nH]n1 conformer 1, 0.00 kcal/mol
C 2.5050 -1.9831 -2.3090
C 2.4854 -1.3228 -1.3018
C 2.4482 -0.5112 -0.0876
C 1.0581 -0.0897 0.2861
C -0.0759 0.0380 -0.5401
C -1.0688 0.4864 0.3018
C -2.5084 0.8092 0.0336
C -3.2011 1.2059 1.2588
N -3.6900 1.5118 2.2603
N -0.5074 0.6018 1.5241
N 0.7898 0.2505 1.5423
H 2.5329 -2.5742 -3.1902
H 3.0707 0.3734 -0.2334
H 2.8813 -1.0660 0.7439
H -0.1502 -0.1812 -1.5900
H -2.5916 1.6213 -0.6880
H -3.0191 -0.0561 -0.3875
H -0.9589 0.8860 2.3766

18
C#CCc1cc(CC#N)[nH]n1 conformer 2, 0.02 kcal/mol
C -1.5134 3.5947 -0.5164
C -1.2729 2.5867 -1.1307
C -0.9732 1.3601 -1.8646
C -0.3757 0.2919 -0.9957
C 0.0300 0.3716 0.3505
C 0.5128 -0.8853 0.6413
C 1.0831 -1.4466 1.9094
C 1.4987 -2.8377 1.7348
N 1.8030 -3.9336 1.5292
N 0.3784 -1.6140 -0.4867
N -0.1625 -0.9188 -1.5013
H -1.7325 4.4883 0.0127
H -0.2860 1.5888 -2.6802
H -1.8851 0.9772 -2.3229
H -0.0298 1.2235 1.0035
H 1.9468 -0.8641 2.2290
H 0.3454 -1.4054 2.7107
H 0.6329 -2.5774 -0.6227